## Calculated conformers of CO/C(CC=O)=N\Cc1ccccc1 (isolated molecules, atoms numbered as in the SMILES, hydrogens last, ±0.1 kcal/mol)

{"conformer": "1", "shape": "C1-O2-C3-C4 -12°; O2-C3-C4-C5 -79°; C3-C4-C5-O6 117°; C3-N7-C8-C9 -179°; N7-C8-C9-C10 -165°", "relative_energy_kcal_per_mol": 0.00}
{"conformer": "2", "shape": "C1-O2-C3-C4 -14°; O2-C3-C4-C5 -79°; C3-C4-C5-O6 118°; C3-N7-C8-C9 -174°; N7-C8-C9-C10 164°", "relative_energy_kcal_per_mol": 0.03}
{"conformer": "3", "shape": "C1-O2-C3-C4 -17°; O2-C3-C4-C5 -77°; C3-C4-C5-O6 116°; C3-N7-C8-C9 -83°; N7-C8-C9-C10 -68°", "relative_energy_kcal_per_mol": 0.08}
{"conformer": "4", "shape": "C1-O2-C3-C4 -7°; O2-C3-C4-C5 -175°; C3-C4-C5-O6 -125°; C3-N7-C8-C9 -83°; N7-C8-C9-C10 -65°", "relative_energy_kcal_per_mol": 0.22}
{"conformer": "5", "shape": "C1-O2-C3-C4 0°; O2-C3-C4-C5 79°; C3-C4-C5-O6 -11°; C3-N7-C8-C9 83°; N7-C8-C9-C10 -115°", "relative_energy_kcal_per_mol": 0.66}